**Conformers, computed (gas phase, atoms numbered as in the SMILES, hydrogens last, ±0.1 kcal/mol)**

CC(=O)OCC(F)(F)F:

conformer	shape	ΔE (kcal/mol)
1	C1-C2-O4-C5 -180°; C2-O4-C5-C6 -180°; O4-C5-C6-F7 -61°	0.00
2	C1-C2-O4-C5 178°; C2-O4-C5-C6 -102°; O4-C5-C6-F7 179°	0.21
3	C1-C2-O4-C5 -8°; C2-O4-C5-C6 -96°; O4-C5-C6-F7 -60°	7.95

CC(=O)OCCN:

conformer	shape	ΔE (kcal/mol)
1	C1-C2-O4-C5 -179°; C2-O4-C5-C6 -179°; O4-C5-C6-N7 -65°; C5-C6-N7-H15 64°	0.00
2	C1-C2-O4-C5 180°; C2-O4-C5-C6 180°; O4-C5-C6-N7 -62°; C5-C6-N7-H15 58°	0.12
3	C1-C2-O4-C5 -179°; C2-O4-C5-C6 -102°; O4-C5-C6-N7 62°; C5-C6-N7-H15 -67°	0.51
4	C1-C2-O4-C5 179°; C2-O4-C5-C6 85°; O4-C5-C6-N7 180°; C5-C6-N7-H15 -167°	0.77
5	C1-C2-O4-C5 179°; C2-O4-C5-C6 -83°; O4-C5-C6-N7 -178°; C5-C6-N7-H15 57°	0.84